A relaxed molecule, computed positions (Å). Atoms in the order of the SMILES, hydrogens last

atom x y z
C1 2.191 -2.712 -0.659
O2 1.070 -2.042 -0.062
C3 0.930 -0.771 -0.422
O4 1.693 -0.169 -1.135
C5 -0.330 -0.174 0.162
C6 -1.510 -0.416 -0.784
O7 -1.818 -1.448 -1.317
N8 -2.179 0.786 -0.905
C9 -1.581 1.851 -0.257
O10 -2.014 2.970 -0.200
C11 -0.274 1.341 0.334
C12 -0.089 1.818 1.753
F13 -1.061 1.242 2.558
H14 3.117 -2.226 -0.366
H15 2.099 -2.694 -1.741
H16 2.152 -3.728 -0.285
H17 -0.574 -0.680 1.096
H18 -3.030 0.879 -1.437
H19 0.532 1.747 -0.283
H20 0.883 1.524 2.144
H21 -0.205 2.899 1.807

SMILES: COC(=O)[C@@H]1C(=O)NC(=O)[C@H]1CF